Reaction enthalpies from bond strengths, computed (gas phase, 298.15 K, bond dissociation enthalpies in kcal/mol, from a machine-learned potential, ±0.5 kcal/mol):

O=CC1CCC1=O + N → NC(=O)C1CCC1=O + [H][H]; broken C-H in O=CC1CCC1=O 90.3, N-H in N 107.2; formed C-N in NC(=O)C1CCC1=O 102.0, H-H in [H][H] 104.1; ΔH 197.5 - 206.1 = -8.6 kcal/mol